Computed positions (Å) and forces (eV/Å, ±0.009), a distorted molecule. Atoms in the order of the SMILES, hydrogens last

C=CCCC(=O)/C=C(/O)C1CC1

Energy above the relaxed shape: 4.286 eV

atom x y z Fx Fy Fz
C1 -4.500 -0.693 0.524 -8.925 -4.079 -5.253
C2 -3.304 -0.880 0.638 9.998 0.868 1.943
C3 -2.403 -1.996 0.153 -3.387 1.108 -7.077
C4 -1.394 -1.422 -0.979 4.265 -2.903 6.432
C5 -0.181 -0.619 -0.290 -5.098 -1.336 1.010
O6 -0.200 -0.599 0.917 0.933 0.142 1.298
C7 0.688 -0.017 -1.169 2.290 0.466 1.676
C8 1.807 0.589 -0.832 2.154 3.654 -1.376
O9 2.539 1.250 -1.912 1.177 0.321 3.597
C10 2.218 0.943 0.519 1.032 0.893 2.330
C11 2.734 2.358 0.947 2.252 -1.624 -3.701
C12 3.704 1.139 0.922 -2.128 2.133 -6.420
H13 -5.150 0.017 0.816 -1.425 2.556 1.260
H14 -5.141 -1.502 -0.283 1.744 2.006 2.529
H15 -2.680 -0.049 1.188 -1.092 -1.699 -0.747
H16 -1.911 -2.287 0.949 2.751 -2.015 3.583
H17 -3.042 -2.875 -0.397 1.427 2.007 1.643
H18 -1.754 -0.965 -1.752 -2.567 2.742 -4.328
H19 -0.623 -2.132 -1.349 -1.240 -0.879 -0.217
H20 0.524 -0.115 -2.134 -0.942 -0.428 -4.489
H21 3.275 1.827 -1.422 -2.365 -1.933 -1.751
H22 1.603 0.512 1.293 -0.033 -0.251 -0.203
H23 2.932 3.092 0.108 -0.410 -0.819 1.191
H24 2.666 2.776 1.891 -1.064 0.527 1.559
H25 4.033 0.690 1.727 1.378 -1.900 4.078
H26 4.381 1.007 0.015 -0.726 0.442 1.434